Bond dissociation enthalpies, calculated (gas phase, 298.15 K, machine-learned potential, ±3 kJ/mol):

CC=NCC(F)(F)F:

bond: radicals formed | bond dissociation enthalpy (kJ/mol)
C-N: CC=[N] + [CH2]C(F)(F)F | 319
C-C: [CH2]N=CC + F[C](F)F | 368
C-H: CC=N[CH]C(F)(F)F + [H] (hydrogen atom) | 379
C-H: [CH2]C=NCC(F)(F)F + [H] (hydrogen atom) | 383
C-C: [CH3] (methyl radical) + [CH]=NCC(F)(F)F | 387
C-H: C[C]=NCC(F)(F)F + [H] (hydrogen atom) | 409
C-F: CC=NC[C](F)F + [F] (fluorine atom) | 534

COC(=O)C=Cc1cccc(-c2ccco2)c1:

C-O: [CH3] (methyl radical) + [O]C(=O)C=Cc1cccc(-c2ccco2)c1 | 367
C-H: [CH2]OC(=O)C=Cc1cccc(-c2ccco2)c1 + [H] (hydrogen atom) | 413
C-O: C[O] (methoxy radical) + O=[C]C=Cc1cccc(-c2ccco2)c1 | 417
C-H: COC(=O)C=[C]c1cccc(-c2ccco2)c1 + [H] (hydrogen atom) | 445
C-C: CO[C]=O + [CH]=Cc1cccc(-c2ccco2)c1 | 447
C-H: COC(=O)[C]=Cc1cccc(-c2ccco2)c1 + [H] (hydrogen atom) | 471
C-H: COC(=O)C=Cc1[c]ccc(-c2ccco2)c1 + [H] (hydrogen atom) | 472
C-H: COC(=O)C=Cc1c[c]cc(-c2ccco2)c1 + [H] (hydrogen atom) | 472
C-H: COC(=O)C=Cc1cc[c]c(-c2ccco2)c1 + [H] (hydrogen atom) | 473
C-H: COC(=O)C=Cc1[c]c(-c2ccco2)ccc1 + [H] (hydrogen atom) | 475
C-C: [CH]=CC(=O)OC + [c]1cccc(-c2ccco2)c1 | 498
C-H: COC(=O)C=Cc1cccc(-c2[c]cco2)c1 + [H] (hydrogen atom) | 500
C-H: COC(=O)C=Cc1cccc(-c2cc[c]o2)c1 + [H] (hydrogen atom) | 502
C-H: COC(=O)C=Cc1cccc(-c2c[c]co2)c1 + [H] (hydrogen atom) | 502
C-C: COC(=O)C=Cc1c[c]ccc1 + [c]1ccco1 | 535

O=Cc1cc2sccc2c2ccc(C(F)F)cc12:

C-H: O=[C]c1cc2sccc2c2ccc(C(F)F)cc12 + [H] (hydrogen atom) | 378
C-H: O=Cc1cc2sccc2c2ccc([C](F)F)cc12 + [H] (hydrogen atom) | 387
C-C: [CH]=O (formyl radical) + FC(F)c1ccc2c([c]cc3sccc32)c1 | 412
C-C: O=Cc1cc2sccc2c2cc[c]cc12 + F[CH]F | 441
C-F: O=Cc1cc2sccc2c2ccc([CH]F)cc12 + [F] (fluorine atom) | 444
C-H: O=Cc1cc2sccc2c2ccc(C(F)F)[c]c12 + [H] (hydrogen atom) | 468
C-H: O=Cc1cc2sccc2c2[c]cc(C(F)F)cc12 + [H] (hydrogen atom) | 471
C-H: O=Cc1cc2sccc2c2c[c]c(C(F)F)cc12 + [H] (hydrogen atom) | 475
C-H: O=Cc1[c]c2sccc2c2ccc(C(F)F)cc12 + [H] (hydrogen atom) | 477
C-H: O=Cc1cc2sc[c]c2c2ccc(C(F)F)cc12 + [H] (hydrogen atom) | 484
C-H: O=Cc1cc2s[c]cc2c2ccc(C(F)F)cc12 + [H] (hydrogen atom) | 492

Fc1ncc(-c2ccccc2)cn1:

C-H: Fc1n[c]c(-c2ccccc2)cn1 + [H] (hydrogen atom) | 451
C-H: Fc1ncc(-c2[c]cccc2)cn1 + [H] (hydrogen atom) | 472
C-H: Fc1ncc(-c2c[c]ccc2)cn1 + [H] (hydrogen atom) | 473
C-H: Fc1ncc(-c2cc[c]cc2)cn1 + [H] (hydrogen atom) | 474
C-C: Fc1nc[c]cn1 + [c]1ccccc1 (phenyl radical) | 507
C-F: [F] (fluorine atom) + [c]1ncc(-c2ccccc2)cn1 | 542